Tautomeric equilibria, calculated (gas phase, 298.15 K, from a machine-learned potential, ±0.02 eV)

tautomer A: tautomer B | ΔH (A to B) (eV) | ΔG (A to B) (eV)
CC(C=[N+]=[N-])CC=[N+]([O-])O: CC(C=[N+]=[N-])CC[N+](=O)[O-] | -0.486 | -0.481